**Calculated conformers (gas phase, atoms numbered as in the SMILES, hydrogens last, machine-learned potential, ±0.4 kJ/mol)**

NC(=O)/C=C/C=C\C1CCC1

conformer: shape | energy above the lowest (kJ/mol)
1: H12-N1-C2-O3 7°; N1-C2-C4-C5 180°; C4-C5-C6-C7 179°; C6-C7-C8-C9 127° | 0.0
2: H12-N1-C2-O3 -169°; N1-C2-C4-C5 -180°; C4-C5-C6-C7 -179°; C6-C7-C8-C9 130° | 4.6
3: H12-N1-C2-O3 179°; N1-C2-C4-C5 180°; C4-C5-C6-C7 -180°; C6-C7-C8-C9 179° | 8.5
4: H12-N1-C2-O3 -177°; N1-C2-C4-C5 180°; C4-C5-C6-C7 180°; C6-C7-C8-C9 -54° | 11.0
5: H12-N1-C2-O3 -158°; N1-C2-C4-C5 20°; C4-C5-C6-C7 -180°; C6-C7-C8-C9 -180° | 14.5

NC(=O)/C=C\C=C/C1CCC1

1: H12-N1-C2-O3 -171°; N1-C2-C4-C5 -178°; C4-C5-C6-C7 -180°; C6-C7-C8-C9 -127° | 0.0
2: H12-N1-C2-O3 161°; N1-C2-C4-C5 -37°; C4-C5-C6-C7 173°; C6-C7-C8-C9 -126° | 6.5
3: H12-N1-C2-O3 177°; N1-C2-C4-C5 -179°; C4-C5-C6-C7 180°; C6-C7-C8-C9 -179° | 7.8

NC(=O)/C=C\C=C\C1CCC1

1: H12-N1-C2-O3 173°; N1-C2-C4-C5 179°; C4-C5-C6-C7 -180°; C6-C7-C8-C9 128° | 0.0
2: H12-N1-C2-O3 -1°; N1-C2-C4-C5 179°; C4-C5-C6-C7 -180°; C6-C7-C8-C9 -130° | 4.4
3: H12-N1-C2-O3 1°; N1-C2-C4-C5 -179°; C4-C5-C6-C7 -180°; C6-C7-C8-C9 -52° | 6.7
4: H12-N1-C2-O3 -159°; N1-C2-C4-C5 38°; C4-C5-C6-C7 -178°; C6-C7-C8-C9 -134° | 12.6
5: H12-N1-C2-O3 180°; N1-C2-C4-C5 179°; C4-C5-C6-C7 180°; C6-C7-C8-C9 50° | 13.2

NC(=O)/C=C\C=C/[C@H]1CO1

1: H11-N1-C2-O3 -176°; N1-C2-C4-C5 -178°; C4-C5-C6-C7 -179°; C6-C7-C8-C9 149° | 0.0
2: H11-N1-C2-O3 173°; N1-C2-C4-C5 178°; C4-C5-C6-C7 179°; C6-C7-C8-C9 -80° | 3.5

NC(=O)/C=C\C=C\[C@H]1CO1

1: H11-N1-C2-O3 2°; N1-C2-C4-C5 -179°; C4-C5-C6-C7 178°; C6-C7-C8-C9 149° | 0.0
2: H11-N1-C2-O3 -160°; N1-C2-C4-C5 41°; C4-C5-C6-C7 -177°; C6-C7-C8-C9 152° | 9.2
3: H11-N1-C2-O3 162°; N1-C2-C4-C5 -36°; C4-C5-C6-C7 176°; C6-C7-C8-C9 -64° | 10.8
4: H11-N1-C2-O3 -162°; N1-C2-C4-C5 38°; C4-C5-C6-C7 -178°; C6-C7-C8-C9 -73° | 12.4

NC(=O)/C=C/C=C/C=O

1: H10-N1-C2-O3 0°; N1-C2-C4-C5 -180°; C4-C5-C6-C7 -180°; C6-C7-C8-O9 180° | 0.0
2: H10-N1-C2-O3 0°; N1-C2-C4-C5 180°; C4-C5-C6-C7 -180°; C6-C7-C8-O9 0° | 6.0
3: H10-N1-C2-O3 9°; N1-C2-C4-C5 -23°; C4-C5-C6-C7 179°; C6-C7-C8-O9 -179° | 6.1
4: H10-N1-C2-O3 176°; N1-C2-C4-C5 180°; C4-C5-C6-C7 -26°; C6-C7-C8-O9 -178° | 11.2
5: H10-N1-C2-O3 158°; N1-C2-C4-C5 -24°; C4-C5-C6-C7 178°; C6-C7-C8-O9 -2° | 13.7